## Electron affinities of radicals (computed, isolated molecules, 298.15 K, ±2 kJ/mol)

radical: anion, electron affinity (kJ/mol)
[CH2]C(=O)OCNc1cccc(Br)c1: [CH2-]C(=O)OCNc1cccc(Br)c1, 212
CC(=O)OC[N]c1cccc(Br)c1: CC(=O)OC[N-]c1cccc(Br)c1, 234